## Calculated conformers (isolated molecules, atoms numbered as in the SMILES, hydrogens last, ±0.4 kJ/mol)

### C#CS[C@@H]1CO[C@]2(C(=O)NC(N)=O)C[C@]2(C(N)=O)C1

conformer	shape	energy above the lowest (kJ/mol)
1	C2-S3-C4-C5 61°; O6-C7-C8-O9 178°; C7-C8-N10-C11 180°; C8-N10-C11-N12 -1°; N10-C11-N12-H25 -179°; hydrogen bond N12-H···O9 1.94 Å	0.0
2	C2-S3-C4-C5 -67°; O6-C7-C8-O9 -170°; C7-C8-N10-C11 -180°; C8-N10-C11-N12 -4°; N10-C11-N12-H25 5°; hydrogen bond N12-H···O9 1.93 Å	13.6
3	C2-S3-C4-C5 -173°; O6-C7-C8-O9 172°; C7-C8-N10-C11 -178°; C8-N10-C11-N12 -4°; N10-C11-N12-H25 176°; hydrogen bond N12-H···O9 1.93 Å	17.9
4	C2-S3-C4-C5 64°; O6-C7-C8-O9 69°; C7-C8-N10-C11 179°; C8-N10-C11-N12 1°; N10-C11-N12-H25 -178°; hydrogen bond N12-H···O9 1.94 Å; hydrogen bond N17-H···O9 2.11 Å	25.6
5	C2-S3-C4-C5 -69°; O6-C7-C8-O9 -143°; C7-C8-N10-C11 34°; C8-N10-C11-N12 -166°; N10-C11-N12-H25 30°; hydrogen bond N17-H···O13 1.98 Å	35.9

### C#CSC[C@@H](C)c1c(F)cc2cnc(Cl)c(CC)c2c1NC

conformer	shape	energy above the lowest (kJ/mol)
1	C2-S3-C4-C5 -90°; S3-C4-C5-C6 64°; C4-C5-C7-C8 -61°; C14-C16-C17-C18 87°; C19-C20-N21-C22 -103°	0.0
2	C2-S3-C4-C5 72°; S3-C4-C5-C6 164°; C4-C5-C7-C8 -53°; C14-C16-C17-C18 81°; C19-C20-N21-C22 87°	4.0
3	C2-S3-C4-C5 -66°; S3-C4-C5-C6 176°; C4-C5-C7-C8 116°; C14-C16-C17-C18 98°; C19-C20-N21-C22 -71°	4.3
4	C2-S3-C4-C5 -87°; S3-C4-C5-C6 56°; C4-C5-C7-C8 112°; C14-C16-C17-C18 -97°; C19-C20-N21-C22 71°	6.8
5	C2-S3-C4-C5 65°; S3-C4-C5-C6 67°; C4-C5-C7-C8 126°; C14-C16-C17-C18 -102°; C19-C20-N21-C22 71°	8.3

### C#CSc1c(C(C)C)nc(N(C)NC(F)(F)F)c(OC)c1Cl

conformer	shape	energy above the lowest (kJ/mol)
1	C2-S3-C4-C5 -106°; C4-C5-C6-C7 87°; N9-C10-N11-C12 120°; C10-N11-N13-C14 -102°; N11-N13-C14-F15 54°; hydrogen bond N13-H···N9 2.06 Å	0.0
2	C2-S3-C4-C5 72°; C4-C5-C6-C7 121°; N9-C10-N11-C12 120°; C10-N11-N13-C14 -100°; N11-N13-C14-F15 -68°; hydrogen bond N13-H···N9 2.08 Å	0.2
3	C2-S3-C4-C5 -108°; C4-C5-C6-C7 65°; N9-C10-N11-C12 -119°; C10-N11-N13-C14 101°; N11-N13-C14-F15 -173°; hydrogen bond N13-H···N9 2.07 Å	10.2
4	C2-S3-C4-C5 -100°; C4-C5-C6-C7 -143°; N9-C10-N11-C12 7°; C10-N11-N13-C14 66°; N11-N13-C14-F15 -53°	13.5
5	C2-S3-C4-C5 70°; C4-C5-C6-C7 123°; N9-C10-N11-C12 7°; C10-N11-N13-C14 65°; N11-N13-C14-F15 -54°	13.8

### C#CSc1cccc(S[C@@H]2CC[C@@H]3CCC[C@@H]3CN2)c1

conformer	shape	energy above the lowest (kJ/mol)
1	C2-S3-C4-C5 171°; C7-C8-S9-C10 -137°; C8-S9-C10-C11 176°	0.0
2	C2-S3-C4-C5 -179°; C7-C8-S9-C10 115°; C8-S9-C10-C11 -61°	7.1
3	C2-S3-C4-C5 0°; C7-C8-S9-C10 104°; C8-S9-C10-C11 -64°	8.2
4	C2-S3-C4-C5 1°; C7-C8-S9-C10 100°; C8-S9-C10-C11 -173°	19.0
5	C2-S3-C4-C5 -77°; C7-C8-S9-C10 103°; C8-S9-C10-C11 33°	21.7

### C#CSc1cccc(S[C@@H]2CC[C@@H]3CCC[C@H]3CN2)c1

conformer	shape	energy above the lowest (kJ/mol)
1	C2-S3-C4-C5 2°; C7-C8-S9-C10 101°; C8-S9-C10-C11 -167°	0.0
2	C2-S3-C4-C5 0°; C7-C8-S9-C10 107°; C8-S9-C10-C11 -163°	0.0
3	C2-S3-C4-C5 -179°; C7-C8-S9-C10 102°; C8-S9-C10-C11 -166°	0.3
4	C2-S3-C4-C5 168°; C7-C8-S9-C10 -111°; C8-S9-C10-C11 67°	4.3
5	C2-S3-C4-C5 1°; C7-C8-S9-C10 -103°; C8-S9-C10-C11 71°	5.1

### C#CSc1cccc(S[C@@H]2CC[C@H]3CCC[C@@H]3CN2)c1

conformer	shape	energy above the lowest (kJ/mol)
1	C2-S3-C4-C5 169°; C7-C8-S9-C10 -140°; C8-S9-C10-C11 -180°	0.0
2	C2-S3-C4-C5 -177°; C7-C8-S9-C10 -164°; C8-S9-C10-C11 -174°	4.5
3	C2-S3-C4-C5 -1°; C7-C8-S9-C10 100°; C8-S9-C10-C11 -174°	6.5
4	C2-S3-C4-C5 4°; C7-C8-S9-C10 -75°; C8-S9-C10-C11 -60°	8.7
5	C2-S3-C4-C5 -179°; C7-C8-S9-C10 52°; C8-S9-C10-C11 174°	9.9